# Acidities of COc1cnc(CN)o1 (computed, gas phase, 298.15 K, ±2 kJ/mol)

ion formed: atom | deprotonation enthalpy (kJ/mol)
COc1cnc(C[NH-])o1: N | 1631.9